# Geometry (calculated, gas phase, Å, at the energy minimum)

28
C13H14O
C 0.5564 -2.2068 -1.2414
H -1.5926 5.0184 1.4341
C -1.9940 2.0673 -0.1885
C 0.1417 -0.7738 0.6229
C -0.1821 1.9258 1.4008
H -2.6001 1.5825 -0.9403
C 0.7005 -3.5359 -1.8214
H 2.5806 -2.2338 -0.5232
H -0.0341 -1.5865 -1.9191
H 0.0605 -0.6876 1.7074
H -1.1813 -2.4209 0.1058
H 0.2100 3.7111 2.5116
C -0.1197 -2.1883 0.1335
H 2.2772 -0.3880 0.8917
C -2.2105 3.3859 0.1736
C 1.8921 -1.5041 -0.9497
H 0.9372 -5.6119 -2.7014
C -0.9813 1.3294 0.4284
C 0.8299 -4.6419 -2.2849
H 0.3828 -2.9025 0.7883
H -3.0001 3.9459 -0.3073
C -1.4213 3.9901 1.1514
O -0.8655 0.0377 0.0169
C 1.5441 -0.4180 0.0864
C -0.4134 3.2550 1.7553
H 1.5144 0.5737 -0.3616
H 2.3526 -1.1030 -1.8495
H 0.6159 1.3800 1.8797

Structure: C#C[C@@H]1CC[C@@H](Oc2ccccc2)C1

43
C15H23F2N3
C 1.0983 0.3744 -2.8404
C -0.3503 -0.0148 -0.8687
C 0.4559 -0.3276 1.5146
H 0.3184 -0.9597 2.3930
H -0.5454 -2.8087 1.1465
C -2.2872 -0.8359 2.4055
H -1.1449 -0.2899 -1.5689
C -0.4308 -2.2600 0.2087
C 1.0896 -1.8676 -1.7591
C -3.1416 -0.9854 0.0892
H 1.4618 -0.5388 1.1545
H 0.3068 0.1269 -3.5503
H -0.5760 1.5034 2.1375
N 2.4102 1.8395 0.7857
H -2.1114 0.6789 0.9119
C 0.8953 -2.6292 -0.4530
H -3.3197 -0.6082 2.6714
C 0.9828 -0.3613 -1.5325
H -2.1489 -1.9111 2.5300
F 1.0558 1.7256 -2.6355
H -0.4351 1.0620 -0.7189
H 1.8209 -0.0234 -0.9172
H -4.0943 -0.5499 0.3899
H -1.6448 -0.3281 3.1221
C 1.1230 2.0894 1.0369
C -2.0225 -0.4113 0.9609
H 0.3120 -2.1725 -2.4693
H -3.0093 -0.7788 -0.9709
H 2.0509 -2.1123 -2.2092
C 2.4339 3.6829 -0.5525
N 0.4180 3.1210 0.5423
H -3.2253 -2.0649 0.2161
H 0.9651 1.1957 2.9242
N 3.0819 2.6544 -0.0236
H 1.7317 -2.4219 0.2169
C 0.4348 1.1380 1.9716
C -0.5887 -0.7506 0.4609
H 0.5629 4.7601 -0.6973
C 1.0920 3.9199 -0.2668
H -1.2343 -2.5919 -0.4531
F 2.2904 0.1149 -3.4411
H 0.9153 -3.7024 -0.6480
H 3.0028 4.3192 -1.2140

Structure: CC(C)[C@@]1(CCc2nccnn2)CCC[C@@H](C(F)F)C1

28
C9H14F3NO
H -0.2711 2.3517 -0.5223
H 1.3466 -0.2928 -2.3981
H -2.3468 1.7308 -1.6420
H 2.5401 -2.4210 0.9248
H -3.2514 0.1083 0.0477
C -1.3404 -0.5636 0.7380
H -1.3760 -1.4554 0.1102
C 0.3921 0.7652 2.0058
H -1.7762 0.0989 -1.9218
C 0.9737 -0.7220 -1.4668
H 2.7175 -0.6687 0.7636
H -2.3018 1.3748 0.7972
C 0.6722 0.4155 -0.4925
C -0.2824 1.4396 -1.1182
C -2.2414 0.5095 0.1364
C 0.1396 -0.1868 0.8276
N 1.9689 -1.6503 -0.9092
F -0.0673 0.2631 3.1513
F -0.1926 1.9622 1.8390
H -1.6804 -0.8675 1.7270
H 1.7111 -2.5987 -1.1374
H 1.6159 0.9240 -0.2851
H 0.0458 -1.2494 -1.7021
C -1.7191 0.9414 -1.2277
F 1.7004 0.9987 2.1746
O 0.8270 -1.3892 1.1685
C 2.0900 -1.5225 0.5150
H 0.1060 1.7040 -2.1037

Structure: FC(F)(F)[C@@]12CCCC[C@@H]1CNCO2

20
C5H12NOP
C 0.5354 0.7203 -1.5508
H -2.2056 0.5187 -2.8303
H 1.8879 1.2846 2.5294
N 2.2529 0.5979 1.8989
H 1.3144 1.1509 -0.9235
C -0.0155 -0.2644 1.7063
H -1.6355 -1.0538 -2.2379
P -1.0878 0.7747 -0.6915
H -0.2534 0.7294 2.0900
H -3.0913 -0.3052 -1.5487
H 0.4634 1.3256 -2.4547
H 0.8228 -0.2974 -1.8155
H -0.1885 -0.9753 2.5172
C 1.4597 -0.3729 1.3705
C -2.0964 -0.1086 -1.9464
H -1.9087 -0.8415 0.8685
C -0.9020 -0.6123 0.5141
O 1.9083 -1.2698 0.6836
H -0.5069 -1.5030 0.0208
H 3.2470 0.5022 1.8000

Structure: CP(C)CCC(N)=O

17
C7H7NOS
H 0.7425 -1.1547 -2.1397
H 0.8920 3.0890 1.2022
C -0.3662 2.7534 -0.5180
C 0.3434 0.3948 -0.7040
H 1.3226 -1.4644 -0.4943
H -2.0648 -2.4072 0.4239
C 0.5350 2.4064 0.4473
H -1.4533 -0.7674 0.7175
H -0.8390 3.7085 -0.6723
C -1.1782 -1.7792 0.4092
C 0.5063 -1.0390 -1.0850
N 0.5942 -2.6800 2.1347
C -0.2015 -2.2996 1.3872
H 1.6347 0.5615 1.0095
O -0.6822 -1.8096 -0.9030
S -0.7229 1.4408 -1.5572
C 0.9374 1.0468 0.3420

Structure: N#CCOCc1cccs1

16
C6H8O2
H 0.0908 -1.9953 -0.5035
H -2.9261 0.4017 -2.2379
H -1.0136 1.4262 1.8502
O 2.3387 -0.1120 -1.4433
C -2.0188 -0.0790 -1.9689
H -1.0145 -0.0314 2.8696
H 0.3944 1.4591 -0.0243
C 0.2629 -1.2925 -1.3193
H 0.4007 1.0440 2.8607
C -0.3997 0.6151 2.2515
H 0.6782 -1.8210 -2.1742
C 1.2928 -0.2701 -0.8630
C -0.9983 -0.6449 -1.6692
C 0.9320 0.5738 0.3409
H 1.8565 0.9043 0.8218
O 0.1240 -0.1780 1.2087

Structure: C#CCC(=O)COC